Proton affinities, calculated (gas phase, 298.15 K, machine-learned potential, ±0.02 eV)

CP(C)CC(C#N)c1cccs1

ion formed: atom; proton affinity (eV)
- C[PH+](C)CC(C#N)c1cccs1: P; 9.812
- CP(C)CC(C#[NH+])c1cccs1: N; 8.519

CP(C)CCC#N

- C[PH+](C)CCC#N: P; 9.665
- CP(C)CCC#[NH+]: N; 8.416

CS(=O)(=O)C(C#N)CC(=O)O

- CS(=O)(=O)C(C#N)CC(O)=[OH+]: O; 8.529
- CS(=O)(=O)C(C#[NH+])CC(=O)O: N; 8.074

CS(=O)(=O)C(C#N)CC=O

- CS(=O)(=[OH+])C(C#N)CC=O: O; 8.375
- CS(=O)(=O)C(C#N)CC=[OH+]: O; 8.372
- CS(=O)(=O)C(C#[NH+])CC=O: N; 8.047